## Calculated enthalpies of isomers of C11H17N3O4 (gas phase, 298.15 K, machine-learned potential, ±1.2 kJ/mol)

isomer	relative enthalpy (kJ/mol)
CNc1cc(OC/C=N\O)c(CO)c(CN)c1O	0
CNc1cc(OC/C=N/O)c(CO)c(CN)c1O	3